**Calculated effects of one substituent (isolated molecules, 298.15 K, from a machine-learned potential, ±0.5 kcal/mol)**

Bond dissociation enthalpy:

substituent         molecule                  product                           bond dissociation enthalpy (kcal/mol)
ethynyl             C#CC(C)CCC(N)=O           C#C[CH]CCC(N)=O + [CH3]           79.3
acetyl              CC(=O)C(C)CCC(N)=O        CC(=O)[CH]CCC(N)=O + [CH3]        80.9
methylthio          CSC(C)CCC(N)=O            CS[CH]CCC(N)=O + [CH3]            82.8
carboxy             CC(CCC(N)=O)C(=O)O        [CH3] + NC(=O)CC[CH]C(=O)O        84.0
carbamoyl           CC(CCC(N)=O)C(N)=O        [CH3] + NC(=O)[CH]CCC(N)=O        85.8
methoxy             COC(C)CCC(N)=O            CO[CH]CCC(N)=O + [CH3]            86.8
dimethylphosphoryl  CC(CCC(N)=O)P(C)(C)=O     [CH3] + CP(C)(=O)[CH]CCC(N)=O     86.9
isopropyl           CC(C)C(C)CCC(N)=O         CC(C)[CH]CCC(N)=O + [CH3]         87.0
nitro               CC(CCC(N)=O)[N+](=O)[O-]  [CH3] + NC(=O)CC[CH][N+](=O)[O-]  88.4
nitrosooxy          CC(CCC(N)=O)ON=O          [CH3] + NC(=O)CC[CH]ON=O          89.4
chloro              CC(Cl)CCC(N)=O            [CH3] + NC(=O)CC[CH]Cl            89.7
trifluoromethyl     CC(CCC(N)=O)C(F)(F)F      [CH3] + NC(=O)CC[CH]C(F)(F)F      91.0

substituent      molecule                                 product                                          bond dissociation enthalpy (kcal/mol)
tert-butyl       CC(C)(C)c1cccc(S(=O)(=O)NCC(N)=O)c1      CC(C)(C)c1[c]c(S(=O)(=O)NCC(N)=O)ccc1 + [H]      112.2
carbamoyl        NC(=O)CNS(=O)(=O)c1cccc(C(N)=O)c1        NC(=O)CNS(=O)(=O)c1[c]c(C(N)=O)ccc1 + [H]        112.6
dimethylamino    CN(C)c1cccc(S(=O)(=O)NCC(N)=O)c1         CN(C)c1[c]c(S(=O)(=O)NCC(N)=O)ccc1 + [H]         113.3
isopropyl        CC(C)c1cccc(S(=O)(=O)NCC(N)=O)c1         CC(C)c1[c]c(S(=O)(=O)NCC(N)=O)ccc1 + [H]         113.4
mercapto         NC(=O)CNS(=O)(=O)c1cccc(S)c1             NC(=O)CNS(=O)(=O)c1[c]c(S)ccc1 + [H]             114.0
methyl           Cc1cccc(S(=O)(=O)NCC(N)=O)c1             Cc1[c]c(S(=O)(=O)NCC(N)=O)ccc1 + [H]             114.2
methoxycarbonyl  COC(=O)c1cccc(S(=O)(=O)NCC(N)=O)c1       COC(=O)c1[c]c(S(=O)(=O)NCC(N)=O)ccc1 + [H]       114.4
amino            NC(=O)CNS(=O)(=O)c1cccc(N)c1             NC(=O)CNS(=O)(=O)c1[c]c(N)ccc1 + [H]             114.6
formyl           NC(=O)CNS(=O)(=O)c1cccc(C=O)c1           NC(=O)CNS(=O)(=O)c1[c]c(C=O)ccc1 + [H]           114.7
hydroxy          NC(=O)CNS(=O)(=O)c1cccc(O)c1             NC(=O)CNS(=O)(=O)c1[c]c(O)ccc1 + [H]             114.9
ethynyl          C#Cc1cccc(S(=O)(=O)NCC(N)=O)c1           C#Cc1[c]c(S(=O)(=O)NCC(N)=O)ccc1 + [H]           115.0
nitro            NC(=O)CNS(=O)(=O)c1cccc([N+](=O)[O-])c1  NC(=O)CNS(=O)(=O)c1[c]c([N+](=O)[O-])ccc1 + [H]  115.9

Proton affinity:

substituent    molecule                product                     proton affinity (kcal/mol)
carboxy        C=Cc1cnc(C(=O)O)cn1     C=Cc1cnc(C(=O)O)c[nH+]1     208.2
bromo          C=Cc1cnc(Br)cn1         C=Cc1cnc(Br)c[nH+]1         209.2
acetyl         C=Cc1cnc(C(C)=O)cn1     C=Cc1cnc(C(C)=O)c[nH+]1     212.2
ethynyl        C#Cc1cnc(C=C)cn1        C#Cc1c[nH+]c(C=C)cn1        212.8
hydroxy        C=Cc1cnc(O)cn1          C=Cc1cnc(O)c[nH+]1          214.0
acetoxy        C=Cc1cnc(OC(C)=O)cn1    C=Cc1cnc(OC(C)=O)c[nH+]1    215.3
hydroxymethyl  C=Cc1cnc(CO)cn1         C=Cc1cnc(CO)c[nH+]1         217.5
phenyl         C=Cc1cnc(-c2ccccc2)cn1  C=Cc1cnc(-c2ccccc2)c[nH+]1  218.9
cyclopropyl    C=Cc1cnc(C2CC2)cn1      C=Cc1cnc(C2CC2)c[nH+]1      219.4
acetamido      C=Cc1cnc(NC(C)=O)cn1    C=Cc1cnc(NC(C)=O)c[nH+]1    220.4
benzyl         C=Cc1cnc(Cc2ccccc2)cn1  C=Cc1cnc(Cc2ccccc2)c[nH+]1  220.5
aminomethyl    C=Cc1cnc(CN)cn1         C=Cc1cnc(CN)c[nH+]1         220.9